Conformers of C[C@@H](Cc1cnccc1B(O)O)[C@]1(OB(O)O)CCNC1 (calculated, gas phase, atoms numbered as in the SMILES, hydrogens last, from a machine-learned potential, ±0.1 kcal/mol)

conformer: shape | ΔE (kcal/mol)
1: C1-C2-C3-C4 -66°; C2-C3-C4-C5 -81°; C8-C9-B10-O11 37°; C9-B10-O11-H31 5°; C9-B10-O12-H32 179°; hydrogen bond O16-H···N20 1.79 Å | 0.00
2: C1-C2-C3-C4 68°; C2-C3-C4-C5 -82°; C8-C9-B10-O11 45°; C9-B10-O11-H31 9°; C9-B10-O12-H32 -1°; hydrogen bond O17-H···O12 2.07 Å | 4.20
3: C1-C2-C3-C4 -55°; C2-C3-C4-C5 -83°; C8-C9-B10-O11 35°; C9-B10-O11-H31 5°; C9-B10-O12-H32 179° | 8.44
4: C1-C2-C3-C4 -56°; C2-C3-C4-C5 -69°; C8-C9-B10-O11 -33°; C9-B10-O11-H31 -5°; C9-B10-O12-H32 -179° | 8.69
5: C1-C2-C3-C4 -63°; C2-C3-C4-C5 -30°; C8-C9-B10-O11 -147°; C9-B10-O11-H31 0°; C9-B10-O12-H32 -176° | 8.70